**Effects of one substituent, computed (gas phase, 298.15 K, machine-learned potential, ±0.02 eV)**

Bond dissociation enthalpy

substituent,molecule,product,bond dissociation enthalpy (eV)
cyclopropyl,COCCc1cccc(C2CC2)c1,[CH2]COC + [c]1cccc(C2CC2)c1,4.471
dimethylamino,COCCc1cccc(N(C)C)c1,[CH2]COC + CN(C)c1c[c]ccc1,4.477
amino,COCCc1cccc(N)c1,[CH2]COC + Nc1c[c]ccc1,4.487
aminomethyl,COCCc1cccc(CN)c1,[CH2]COC + NCc1c[c]ccc1,4.489
vinyl,C=Cc1cccc(CCOC)c1,C=Cc1c[c]ccc1 + [CH2]COC,4.493
hydroxy,COCCc1cccc(O)c1,[CH2]COC + Oc1c[c]ccc1,4.495
mercapto,COCCc1cccc(S)c1,[CH2]COC + Sc1c[c]ccc1,4.496
bromo,COCCc1cccc(Br)c1,[CH2]COC + Brc1c[c]ccc1,4.505
acetyl,COCCc1cccc(C(C)=O)c1,[CH2]COC + CC(=O)c1c[c]ccc1,4.509
acetoxy,COCCc1cccc(OC(C)=O)c1,[CH2]COC + CC(=O)Oc1c[c]ccc1,4.517
trifluoromethyl,COCCc1cccc(C(F)(F)F)c1,[CH2]COC + FC(F)(F)c1c[c]ccc1,4.533
methylsulfonyl,COCCc1cccc(S(C)(=O)=O)c1,[CH2]COC + CS(=O)(=O)c1c[c]ccc1,4.543

substituent,molecule,product,bond dissociation enthalpy (eV)
dimethylamino,CCCNS(=O)(=O)CN(C)C,CCCNS(=O)(=O)[CH]N(C)C + [H],3.942
mercapto,CCCNS(=O)(=O)CS,CCCNS(=O)(=O)[CH]S + [H],4.035
methylthio,CCCNS(=O)(=O)CSC,CCCNS(=O)(=O)[CH]SC + [H],4.088
hydroxy,CCCNS(=O)(=O)CO,CCCNS(=O)(=O)[CH]O + [H],4.092
formyl,CCCNS(=O)(=O)CC=O,CCCNS(=O)(=O)[CH]C=O + [H],4.165
methoxy,CCCNS(=O)(=O)COC,CCCNS(=O)(=O)[CH]OC + [H],4.202
cyclopropyl,CCCNS(=O)(=O)CC1CC1,CCCNS(=O)(=O)[CH]C1CC1 + [H],4.222
carboxy,CCCNS(=O)(=O)CC(=O)O,CCCNS(=O)(=O)[CH]C(=O)O + [H],4.274
bromo,CCCNS(=O)(=O)CBr,CCCNS(=O)(=O)[CH]Br + [H],4.287
tert-butyl,CCCNS(=O)(=O)CC(C)(C)C,CCCNS(=O)(=O)[CH]C(C)(C)C + [H],4.307
aminomethyl,CCCNS(=O)(=O)CCN,CCCNS(=O)(=O)[CH]CN + [H],4.401
methylsulfonyl,CCCNS(=O)(=O)CS(C)(=O)=O,CCCNS(=O)(=O)[CH]S(C)(=O)=O + [H],4.459

Proton affinity

substituent,molecule,product,proton affinity (eV)
trifluoromethyl,CC(C)(C)COC(=O)CC(F)(F)F,CC(C)(C)C[OH+]C(=O)CC(F)(F)F,7.765
difluoromethyl,CC(C)(C)COC(=O)CC(F)F,CC(C)(C)C[OH+]C(=O)CC(F)F,7.853
fluoro,CC(C)(C)COC(=O)CF,CC(C)(C)C[OH+]C(=O)CF,7.855
chloro,CC(C)(C)COC(=O)CCl,CC(C)(C)C[OH+]C(=O)CCl,7.910
bromo,CC(C)(C)COC(=O)CBr,CC(C)(C)C[OH+]C(=O)CBr,7.915
H,CC(=O)OCC(C)(C)C,CC(=O)[OH+]CC(C)(C)C,7.968
hydroxy,CC(C)(C)COC(=O)CO,CC(C)(C)C[OH+]C(=O)CO,8.038
tert-butyl,CC(C)(C)COC(=O)CC(C)(C)C,CC(C)(C)C[OH+]C(=O)CC(C)(C)C,8.196
methylthio,CSCC(=O)OCC(C)(C)C,CSCC(=O)[OH+]CC(C)(C)C,8.222
cyclopropyl,CC(C)(C)COC(=O)CC1CC1,CC(C)(C)C[OH+]C(=O)CC1CC1,8.272
benzyl,CC(C)(C)COC(=O)CCc1ccccc1,CC(C)(C)C[OH+]C(=O)CCc1ccccc1,8.424
hydroxymethyl,CC(C)(C)COC(=O)CCO,CC(C)(C)C[OH+]C(=O)CCO,8.477